**Conformers, calculated (isolated molecules, atoms numbered as in the SMILES, hydrogens last, machine-learned potential, ±0.004 eV)**

**C#C[C@@H](C)O[C@]12NCCCC[C@@]1(/C=N\O)CCCN2C**

conformer  shape                                                                                                                                                                               ΔE (eV)
1          C2-C3-O5-C6 -82°; C3-O5-C6-N7 -63°; C11-C12-C13-N14 55°; C13-N14-O15-H36 179°; O5 on C6 axial; N7 on C6 equatorial; C11 on C12 axial; C13 on C12 equatorial; C20 on N19 equatorial  0.000
2          C2-C3-O5-C6 88°; C3-O5-C6-N7 -51°; C11-C12-C13-N14 53°; C13-N14-O15-H36 180°                                                                                                        0.040
3          C2-C3-O5-C6 127°; C3-O5-C6-N7 30°; C11-C12-C13-N14 68°; C13-N14-O15-H36 -179°; O5 on C6 equatorial; N7 on C6 axial; C11 on C12 equatorial; C13 on C12 axial; C20 on N19 axial       0.091
4          C2-C3-O5-C6 83°; C3-O5-C6-N7 -57°; C11-C12-C13-N14 -47°; C13-N14-O15-H36 177°; O5 on C6 equatorial; N7 on C6 axial; C11 on C12 equatorial; C13 on C12 axial; C20 on N19 axial       0.097
5          C2-C3-O5-C6 132°; C3-O5-C6-N7 -50°; C11-C12-C13-N14 80°; C13-N14-O15-H36 -179°; O5 on C6 equatorial; N7 on C6 axial; C11 on C12 equatorial; C13 on C12 axial; C20 on N19 axial      0.130

**CC(C)/C=C/C=C=O**

conformer  shape                                ΔE (eV)
1          C1-C2-C4-C5 118°; C4-C5-C6-C7 -180°  0.000
2          C1-C2-C4-C5 123°; C4-C5-C6-C7 180°   0.012
3          C1-C2-C4-C5 119°; C4-C5-C6-C7 0°     0.064

18
CC(C)/C=C/C=C=O conformer 1, 0.000 eV
C 1.314 1.318 -1.224
C -0.032 0.701 -0.846
C -0.745 0.180 -2.092
C 0.152 -0.399 0.154
C -0.363 -0.390 1.389
C -0.182 -1.467 2.355
C -0.709 -1.430 3.564
O -1.173 -1.396 4.629
H 1.822 1.722 -0.349
H 1.963 0.566 -1.674
H 1.181 2.122 -1.949
H -0.652 1.475 -0.385
H -1.718 -0.241 -1.842
H -0.891 0.980 -2.819
H -0.151 -0.601 -2.568
H 0.742 -1.253 -0.168
H -0.952 0.461 1.710
H 0.394 -2.349 2.114

18
CC(C)/C=C/C=C=O conformer 2, 0.012 eV
C -2.203 -0.384 -0.606
C -1.060 -0.582 0.391
C -1.100 0.490 1.470
C 0.248 -0.650 -0.344
C 1.305 0.146 -0.145
C 2.544 0.040 -0.906
C 3.572 0.840 -0.698
O 4.477 1.546 -0.514
H -2.197 -1.158 -1.372
H -3.168 -0.414 -0.099
H -2.107 0.583 -1.102
H -1.212 -1.553 0.873
H -2.065 0.478 1.975
H -0.964 1.482 1.036
H -0.324 0.336 2.220
H 0.315 -1.413 -1.114
H 1.268 0.918 0.614
H 2.671 -0.705 -1.677

18
CC(C)/C=C/C=C=O conformer 3, 0.064 eV
C -0.127 2.151 -0.033
C 0.490 0.834 -0.501
C 1.984 0.807 -0.181
C -0.207 -0.331 0.132
C -0.853 -1.283 -0.551
C -1.546 -2.445 0.011
C -1.603 -2.694 1.305
O -1.643 -2.897 2.447
H 0.377 3.001 -0.494
H -0.028 2.250 1.050
H -1.186 2.200 -0.280
H 0.363 0.754 -1.584
H 2.140 0.874 0.897
H 2.445 -0.115 -0.532
H 2.495 1.650 -0.646
H -0.166 -0.378 1.219
H -0.884 -1.221 -1.632
H -2.049 -3.157 -0.625

**N#C[C@@H](CBr)CC(=O)O**

conformer  shape                                                                      ΔE (eV)
1          C2-C3-C4-Br5 65°; C2-C3-C6-C7 168°; C3-C6-C7-O8 -8°; C6-C7-O9-H15 179°     0.000
2          C2-C3-C4-Br5 -173°; C2-C3-C6-C7 69°; C3-C6-C7-O8 16°; C6-C7-O9-H15 -178°   0.028
3          C2-C3-C4-Br5 -174°; C2-C3-C6-C7 -62°; C3-C6-C7-O8 -9°; C6-C7-O9-H15 179°   0.031
4          C2-C3-C4-Br5 -173°; C2-C3-C6-C7 60°; C3-C6-C7-O8 -145°; C6-C7-O9-H15 180°  0.078
5          C2-C3-C4-Br5 -64°; C2-C3-C6-C7 69°; C3-C6-C7-O8 19°; C6-C7-O9-H15 -179°    0.090

15
N#C[C@@H](CBr)CC(=O)O conformer 1, 0.000 eV
N -2.385 -0.250 2.342
C -1.531 -0.381 1.574
C -0.436 -0.541 0.611
C -0.917 -1.249 -0.652
Br -2.215 -0.201 -1.643
C 0.225 0.812 0.354
C 1.517 0.666 -0.401
O 2.061 -0.377 -0.659
O 2.017 1.862 -0.750
H 0.304 -1.205 1.064
H -0.083 -1.428 -1.319
H -1.412 -2.183 -0.407
H -0.441 1.473 -0.200
H 0.448 1.309 1.298
H 2.847 1.693 -1.213

15
N#C[C@@H](CBr)CC(=O)O conformer 2, 0.028 eV
N -0.266 -2.546 -1.341
C -0.363 -1.654 -0.611
C -0.429 -0.548 0.354
C -0.031 -1.104 1.718
Br -0.300 0.215 3.114
C 0.468 0.599 -0.100
C -0.074 1.273 -1.332
O -1.196 1.155 -1.747
O 0.850 2.059 -1.908
H -1.461 -0.200 0.387
H -0.644 -1.957 1.985
H 1.019 -1.381 1.748
H 1.485 0.259 -0.290
H 0.518 1.351 0.689
H 0.423 2.478 -2.666

15
N#C[C@@H](CBr)CC(=O)O conformer 3, 0.031 eV
N 0.955 2.641 0.957
C 0.833 1.495 0.860
C 0.698 0.036 0.751
C -0.461 -0.412 1.641
Br -0.567 -2.349 1.700
C 0.595 -0.393 -0.712
C -0.601 0.166 -1.435
O -1.511 0.768 -0.931
O -0.537 -0.106 -2.749
H 1.617 -0.394 1.152
H -0.303 -0.089 2.664
H -1.411 -0.052 1.269
H 0.538 -1.481 -0.765
H 1.491 -0.097 -1.255
H -1.335 0.266 -3.146

15
N#C[C@@H](CBr)CC(=O)O conformer 4, 0.078 eV
N -0.687 -0.497 -2.675
C -0.643 -0.163 -1.569
C -0.609 0.226 -0.152
C -1.935 -0.194 0.476
Br -2.091 0.478 2.287
C 0.592 -0.413 0.548
C 1.926 -0.027 -0.037
O 2.875 -0.756 -0.118
O 1.947 1.261 -0.436
H -0.519 1.311 -0.111
H -2.025 -1.274 0.533
H -2.775 0.217 -0.073
H 0.588 -0.097 1.592
H 0.525 -1.498 0.523
H 2.831 1.425 -0.788

**CC(=O)N(C=O)CC(C)(C)c1ncncc1N(C(C)=O)C(C)C**

conformer  shape                                                                                        ΔE (eV)
1          C1-C2-N4-C5 8°; C2-N4-C5-O6 176°; C2-N4-C7-C8 87°; N4-C7-C8-C9 67°; C7-C8-C11-N12 79°        0.000
2          C1-C2-N4-C5 -1°; C2-N4-C5-O6 -178°; C2-N4-C7-C8 79°; N4-C7-C8-C9 35°; C7-C8-C11-N12 -48°     0.010
3          C1-C2-N4-C5 -157°; C2-N4-C5-O6 178°; C2-N4-C7-C8 92°; N4-C7-C8-C9 -176°; C7-C8-C11-N12 68°   0.071
4          C1-C2-N4-C5 -159°; C2-N4-C5-O6 174°; C2-N4-C7-C8 95°; N4-C7-C8-C9 -58°; C7-C8-C11-N12 80°    0.091
5          C1-C2-N4-C5 -159°; C2-N4-C5-O6 174°; C2-N4-C7-C8 95°; N4-C7-C8-C9 -78°; C7-C8-C11-N12 -135°  0.142

**C1CN[C@@]23OCN[C@@H]2CCO[C@@H]3C1**

conformer  shape                                                                                                                                        ΔE (eV)
1          O5 on C4 axial; C8 on C4 equatorial; O11 on C12 equatorial; N3 on C4 equatorial; O5 on C4 axial; N7 on C8 equatorial; C13 on C12 equatorial  0.000
2          differs in other angles                                                                                                                      0.038
3          O5 on C4 axial; C8 on C4 equatorial; O11 on C12 equatorial; N3 on C4 equatorial; O5 on C4 axial; N7 on C8 equatorial; C13 on C12 equatorial  0.046
4          differs in other angles                                                                                                                      0.144
5          differs in other angles                                                                                                                      0.175

**C1CN[C@@]23OCN[C@H]2CCO[C@H]3C1**

conformer  shape                                                                                                                                   ΔE (eV)
1          O5 on C4 axial; C8 on C4 equatorial; O11 on C12 axial; N3 on C4 axial; O5 on C4 equatorial; N7 on C8 equatorial; C13 on C12 equatorial  0.000
2          O5 on C4 axial; C8 on C4 equatorial; O11 on C12 axial; N3 on C4 axial; O5 on C4 equatorial; N7 on C8 equatorial; C13 on C12 equatorial  0.080
3          differs in other angles                                                                                                                 0.194
4          differs in other angles                                                                                                                 0.244
5          differs in other angles                                                                                                                 0.281